# Computed enthalpies of isomers (isolated molecules, 298.15 K)

## C8H7NO3S (±0.2 kcal/mol)

{"isomer": "O=C(/C=C/c1cccs1)C[N+](=O)[O-]", "delta_h_relative_to_the_lowest_isomer_listed_kcal_per_mol": 0.0}
{"isomer": "O=C(/C=C\\c1cccs1)C[N+](=O)[O-]", "delta_h_relative_to_the_lowest_isomer_listed_kcal_per_mol": 4.4}

## C9H8O5 (±0.2 kcal/mol)

{"isomer": "O=C(/C=C(\\O)C(=O)O)Cc1ccco1", "delta_h_relative_to_the_lowest_isomer_listed_kcal_per_mol": 0.0}
{"isomer": "O=C(/C=C(/O)C(=O)O)Cc1ccco1", "delta_h_relative_to_the_lowest_isomer_listed_kcal_per_mol": 0.7}

## C4H5NO2Si (±0.4 kcal/mol)

{"isomer": "N#CC(=O)CC(=O)[SiH3]", "delta_h_relative_to_the_lowest_isomer_listed_kcal_per_mol": 4.7}
{"isomer": "N#CCC(=O)C(=O)[SiH3]", "delta_h_relative_to_the_lowest_isomer_listed_kcal_per_mol": 0.0}

## C7H16N2 (±0.19 kcal/mol)

{"isomer": "CC(C)(C)C/N=C/CN", "delta_h_relative_to_the_lowest_isomer_listed_kcal_per_mol": 0.0}
{"isomer": "CC(C)(C)C/N=C\\CN", "delta_h_relative_to_the_lowest_isomer_listed_kcal_per_mol": 4.1}

## C11H22N4O (±0.7 kcal/mol)

{"isomer": "CN[C@H]1CC[C@H](NCO/N=C/[C@@H]2CN2)CC1", "delta_h_relative_to_the_lowest_isomer_listed_kcal_per_mol": 77.6}
{"isomer": "CCON(c1nn[nH]c1C(C)C)C(C)(C)C", "delta_h_relative_to_the_lowest_isomer_listed_kcal_per_mol": 60.2}
{"isomer": "CC(=O)[C@@]1(NN)CC[C@@H]2CCCCN[C@H]2N1", "delta_h_relative_to_the_lowest_isomer_listed_kcal_per_mol": 25.8}
{"isomer": "CN(C)[C@@H]1NCN[C@@H]2CCCC[C@]21C(N)=O", "delta_h_relative_to_the_lowest_isomer_listed_kcal_per_mol": 0.0}

## C5H5N3O2S (±0.5 kcal/mol)

{"isomer": "N#Cc1cc[nH]c1S(N)(=O)=O", "delta_h_relative_to_the_lowest_isomer_listed_kcal_per_mol": 0.0}
{"isomer": "Nc1cc([N+](=O)[O-])cc(S)n1", "delta_h_relative_to_the_lowest_isomer_listed_kcal_per_mol": 41.9}
{"isomer": "CSc1nccc([N+](=O)[O-])n1", "delta_h_relative_to_the_lowest_isomer_listed_kcal_per_mol": 54.7}
{"isomer": "CSc1ncc([N+](=O)[O-])cn1", "delta_h_relative_to_the_lowest_isomer_listed_kcal_per_mol": 55.0}
{"isomer": "C=Cc1sc([N+](=O)[O-])nc1N", "delta_h_relative_to_the_lowest_isomer_listed_kcal_per_mol": 64.1}
{"isomer": "CSc1cnc([N+](=O)[O-])nc1", "delta_h_relative_to_the_lowest_isomer_listed_kcal_per_mol": 61.8}

## C6H13F2NOSi (±0.2 kcal/mol)

{"isomer": "C[Si](C)(C)C/C(=N/O)C(F)F", "delta_h_relative_to_the_lowest_isomer_listed_kcal_per_mol": 4.0}
{"isomer": "C[Si](C)(C)C/C(=N\\O)C(F)F", "delta_h_relative_to_the_lowest_isomer_listed_kcal_per_mol": 0.0}

## C6H13ClN2 (±0.4 kcal/mol)

{"isomer": "CCN1CCN(Cl)CC1", "delta_h_relative_to_the_lowest_isomer_listed_kcal_per_mol": 30.6}
{"isomer": "CN[C@@H]1CCN[C@H](Cl)C1", "delta_h_relative_to_the_lowest_isomer_listed_kcal_per_mol": 4.4}
{"isomer": "CN(C)[C@@H]1CCN(Cl)C1", "delta_h_relative_to_the_lowest_isomer_listed_kcal_per_mol": 37.4}
{"isomer": "CN(C)N1CC[C@@H](Cl)C1", "delta_h_relative_to_the_lowest_isomer_listed_kcal_per_mol": 33.5}
{"isomer": "NCN1CCC(Cl)CC1", "delta_h_relative_to_the_lowest_isomer_listed_kcal_per_mol": 0.0}